**Calculated geometry (isolated molecules, Å, at the energy minimum)**

**CCC(=O)/C=C(/O)C#N, C6H7NO2**

Rotational constants (GHz): 3.434, 0.927, 0.737

16
CCC(=O)/C=C(/O)C#N
H 3.669 1.673 0.871
H -3.151 -1.303 -1.391
H -1.464 0.548 -1.500
C -2.472 -1.129 -0.559
C 1.967 0.881 0.544
H -2.218 -2.086 -0.110
H -0.697 -0.986 -1.801
C 1.938 0.585 1.951
O 3.082 1.527 0.125
H -2.989 -0.542 0.196
C -0.239 -0.138 0.078
H 1.139 0.845 -1.360
N 2.106 0.442 3.088
O -0.444 -0.472 1.228
C 0.997 0.566 -0.326
C -1.223 -0.411 -1.033

**CCC(=O)/C=C(\O)C#N, C6H7NO2**

Rotational constants (GHz): 4.858, 0.785, 0.681

16
CCC(=O)/C=C(\O)C#N
C 0.634 -1.112 -0.883
C 0.264 0.070 -0.030
C -1.120 0.176 0.416
H 2.306 -2.005 -1.900
H 2.353 -0.240 -1.852
O -0.706 2.202 1.592
H 2.739 -1.161 -0.410
H 0.359 -2.012 -0.327
C -2.867 1.342 1.636
C -1.501 1.223 1.186
H 0.183 1.985 1.211
N -3.969 1.408 1.981
C 2.096 -1.132 -1.286
H -0.022 -1.097 -1.757
H -1.847 -0.570 0.138
O 1.097 0.923 0.285

**CCC(=O)/C=C(\O)C(C)C, C8H14O2**

Rotational constants (GHz): 3.423, 0.581, 0.560

24
CCC(=O)/C=C(\O)C(C)C
H 0.032 -3.009 -1.163
C 0.245 -0.730 0.321
C -1.005 2.596 -1.001
H -1.098 2.264 -2.039
H 2.656 -0.955 1.586
H -0.036 3.099 -0.940
H 1.606 -2.249 2.171
H 1.908 -1.415 -0.751
H 0.812 0.592 -1.223
C -2.136 3.533 -0.620
O -1.743 1.185 0.779
C 2.193 -1.905 1.321
H 0.053 -3.467 0.542
C 1.303 -1.764 0.087
C 0.664 -3.102 -0.281
H -3.098 3.031 -0.698
H -2.029 3.872 0.407
H 1.439 -3.840 -0.490
O -0.576 -1.015 1.324
H -1.219 -0.260 1.369
H 2.982 -2.630 1.130
C 0.119 0.406 -0.418
C -0.928 1.361 -0.137
H -2.144 4.403 -1.274